## Enthalpies of isomers, calculated (gas phase, 298.15 K)

### C5H8FNO2 (±0.8 kJ/mol)

| isomer | enthalpy above the lowest of these (kJ/mol) |
| --- | --- |
| CC(=O)[C@H]1CN[C@@H](F)O1 | 0.0 |
| CC(=O)[C@H]1CN[C@H](F)O1 | 0.3 |

### C9H10F3N (±1 kJ/mol)

| isomer | enthalpy above the lowest of these (kJ/mol) |
| --- | --- |
| N#CC[C@H]1CCC=C[C@H]1C(F)(F)F | 2.4 |
| N#CC[C@H]1CCC=C[C@@H]1C(F)(F)F | 0.0 |

### C7H8F3N4O2P (±3 kJ/mol)

| isomer | enthalpy above the lowest of these (kJ/mol) |
| --- | --- |
| CP(C)n1nnc(C#N)c1[C@H](O)OC(F)(F)F | 189.9 |
| C[P@](CC(N)=O)c1nc(O)nc(C(F)(F)F)n1 | 0.0 |